# Computed conformers of CP(C)c1ccco1 (isolated molecules, atoms numbered as in the SMILES, hydrogens last, machine-learned potential, ±0.4 kJ/mol)

conformer	shape	relative energy (kJ/mol)
1	C1-P2-C4-C5 -129°	0.0
2	C1-P2-C4-C5 50°	9.2

17
CP(C)c1ccco1 conformer 1, 0.0 kJ/mol
C -1.765 -1.150 -0.865
P -1.307 0.589 -0.483
C -0.381 0.985 -2.021
C 0.077 0.295 0.636
C 0.332 0.790 1.879
C 1.572 0.223 2.310
C 1.982 -0.578 1.297
O 1.096 -0.554 0.270
H -2.217 -1.607 0.014
H -2.504 -1.149 -1.666
H -0.903 -1.739 -1.173
H -1.088 1.039 -2.848
H 0.096 1.958 -1.917
H 0.377 0.234 -2.244
H -0.298 1.479 2.414
H 2.086 0.388 3.240
H 2.845 -1.203 1.158

17
CP(C)c1ccco1 conformer 2, 9.2 kJ/mol
C 0.884 -1.194 -1.716
P -0.713 -1.098 -0.809
C -1.464 0.320 -1.708
C -0.152 -0.235 0.683
C 0.579 0.891 0.924
C 0.677 1.030 2.342
C -0.003 -0.022 2.863
O -0.512 -0.801 1.880
H 1.540 -1.905 -1.217
H 0.691 -1.557 -2.725
H 1.385 -0.228 -1.775
H -1.724 -0.002 -2.716
H -2.377 0.625 -1.200
H -0.789 1.174 -1.770
H 0.999 1.544 0.178
H 1.181 1.801 2.896
H -0.204 -0.343 3.869